Computed conformers (isolated molecules, atoms numbered as in the SMILES, hydrogens last, machine-learned potential, ±0.1 kcal/mol)

**CC(=O)CC(=C=O)CN(C)C**

conformer  shape                                                                      ΔE (kcal/mol)
1          C1-C2-C4-C5 135°; C2-C4-C5-C6 94°; C4-C5-C8-N9 57°; C5-C8-N9-C10 -164°     0.00
2          C1-C2-C4-C5 -167°; C2-C4-C5-C6 -119°; C4-C5-C8-N9 53°; C5-C8-N9-C10 -168°  0.50
3          C1-C2-C4-C5 -160°; C2-C4-C5-C6 -125°; C4-C5-C8-N9 49°; C5-C8-N9-C10 -168°  0.53
4          C1-C2-C4-C5 -61°; C2-C4-C5-C6 118°; C4-C5-C8-N9 75°; C5-C8-N9-C10 -158°    0.94
5          C1-C2-C4-C5 -89°; C2-C4-C5-C6 106°; C4-C5-C8-N9 -66°; C5-C8-N9-C10 -73°    1.10

**C1CCC[C@@]23OCCC[C@H]2CC[C@@H]3CC1**

conformer  shape                                                        ΔE (kcal/mol)
1          C4 on C5 axial; C13 on C5 equatorial; C11 on C10 equatorial  0.00
2          C4 on C5 axial; C13 on C5 equatorial; C11 on C10 equatorial  1.22
3          C4 on C5 axial; C13 on C5 equatorial; C11 on C10 equatorial  2.89
4          differs in other angles                                      3.92
5          differs in other angles                                      5.26

**C1CCC[C@@]23OCCC[C@H]2CC[C@H]3CC1**

conformer  shape                                                        ΔE (kcal/mol)
1          C4 on C5 axial; C13 on C5 equatorial; C11 on C10 equatorial  0.00
2          C4 on C5 axial; C13 on C5 equatorial; C11 on C10 equatorial  0.93
3          C4 on C5 axial; C13 on C5 equatorial; C11 on C10 equatorial  2.35
4          C4 on C5 axial; C13 on C5 equatorial; C11 on C10 equatorial  2.88
5          differs in other angles                                      5.02